Electron affinities of radicals (calculated, gas phase, 298.15 K, ±2 kJ/mol)

radical: anion; electron affinity (kJ/mol)
[CH2]S(=O)(=O)c1nc(C)cs1: [CH2-]S(=O)(=O)c1nc(C)cs1; 254